## Bond strengths, calculated (gas phase, 298.15 K, ±0.02 eV)

### CS(=O)(=O)C1CCC(=O)C(C(F)(F)F)C1

bond	radicals formed	bond dissociation enthalpy (eV)
C-F	CS(=O)(=O)C1CCC(=O)C([C](F)F)C1 + fluorine atom ([F])	5.485
C-H	[CH2]S(=O)(=O)C1CCC(=O)C(C(F)(F)F)C1 + hydrogen atom ([H])	4.525
C-H	CS(=O)(=O)[C]1CCC(=O)C(C(F)(F)F)C1 + hydrogen atom ([H])	4.240
C-H	CS(=O)(=O)C1[CH]C(C(F)(F)F)C(=O)CC1 + hydrogen atom ([H])	4.216
C-H	CS(=O)(=O)C1[CH]CC(=O)C(C(F)(F)F)C1 + hydrogen atom ([H])	4.211
C-H	CS(=O)(=O)C1CCC(=O)[C](C(F)(F)F)C1 + hydrogen atom ([H])	4.090
C-H	CS(=O)(=O)C1C[CH]C(=O)C(C(F)(F)F)C1 + hydrogen atom ([H])	4.008
C-C	CS(=O)(=O)C1C[CH]C(=O)CC1 + F[C](F)F	3.826
C-S	methyl radical ([CH3]) + O=C1CCC([S](=O)=O)CC1C(F)(F)F	3.115
C-S	C[S](=O)=O + O=C1CC[CH]CC1C(F)(F)F	3.061

### CC(C)C1CCN1

bond	radicals formed	bond dissociation enthalpy (eV)
C-H	[CH2]C(C)C1CCN1 + hydrogen atom ([H])	4.413
C-H	CC(C)C1[CH]CN1 + hydrogen atom ([H])	4.409
C-H	C[C](C)C1CCN1 + hydrogen atom ([H])	4.208
C-H	CC(C)C1C[CH]N1 + hydrogen atom ([H])	4.116
N-H	CC(C)C1CC[N]1 + hydrogen atom ([H])	4.093
C-H	CC(C)[C]1CCN1 + hydrogen atom ([H])	4.059
C-C	methyl radical ([CH3]) + C[CH]C1CCN1	3.848
C-C	isopropyl radical (C[CH]C) + [CH]1CCN1	3.749

### CN(C)NC(=O)NC1CCC1

bond	radicals formed	bond dissociation enthalpy (eV)
N-H	CN(C)NC(=O)[N]C1CCC1 + hydrogen atom ([H])	4.547
C-H	CN(C)NC(=O)NC1[CH]CC1 + hydrogen atom ([H])	4.374
C-H	CN(C)NC(=O)NC1C[CH]C1 + hydrogen atom ([H])	4.370
C-N	CN(C)NC([NH])=O + [CH]1CCC1	4.227
C-N	CN(C)N[C]=O + [NH]C1CCC1	4.165
C-H	[CH2]N(C)NC(=O)NC1CCC1 + hydrogen atom ([H])	4.124
C-H	CN(C)NC(=O)N[C]1CCC1 + hydrogen atom ([H])	4.118
N-H	CN(C)[N]C(=O)NC1CCC1 + hydrogen atom ([H])	3.628
C-N	CN(C)[NH] + O=[C]NC1CCC1	3.323
N-N	C[N]C + [NH]C(=O)NC1CCC1	2.987
C-N	methyl radical ([CH3]) + C[N]NC(=O)NC1CCC1	2.783

### CCC(C(=O)NCCN)C(=O)OC

bond	radicals formed	bond dissociation enthalpy (eV)
N-H	CCC(C(=O)[N]CCN)C(=O)OC + hydrogen atom ([H])	4.647
C-H	[CH2]CC(C(=O)NCCN)C(=O)OC + hydrogen atom ([H])	4.407
C-O	CCC([C]=O)C(=O)NCCN + methoxy radical (C[O])	4.350
N-H	CCC(C(=O)NCC[NH])C(=O)OC + hydrogen atom ([H])	4.343
C-H	[CH2]OC(=O)C(CC)C(=O)NCCN + hydrogen atom ([H])	4.315
C-H	C[CH]C(C(=O)NCCN)C(=O)OC + hydrogen atom ([H])	4.313
C-N	CCC(C([NH])=O)C(=O)OC + [CH2]CN	4.297
C-N	CCC([C]=O)C(=O)OC + [NH]CCN	4.270
C-H	CCC(C(=O)NC[CH]N)C(=O)OC + hydrogen atom ([H])	4.128
C-H	CCC(C(=O)N[CH]CN)C(=O)OC + hydrogen atom ([H])	3.986
C-C	methyl radical ([CH3]) + [CH2]C(C(=O)NCCN)C(=O)OC	3.918
C-H	CC[C](C(=O)NCCN)C(=O)OC + hydrogen atom ([H])	3.826
C-O	CCC(C([O])=O)C(=O)NCCN + methyl radical ([CH3])	3.806
C-C	CC[CH]C(=O)NCCN + CO[C]=O	3.802
C-N	[CH2]CNC(=O)C(CC)C(=O)OC + amino radical ([NH2])	3.763
C-C	ethyl radical ([CH2]C) + COC(=O)[CH]C(=O)NCCN	3.498
C-C	CC[CH]C(=O)OC + NCCN[C]=O	3.478
C-C	[CH2]NC(=O)C(CC)C(=O)OC + [CH2]N	3.298

### C=COCC(=C)C

bond	radicals formed	bond dissociation enthalpy (eV)
C-H	[CH]=COCC(=C)C + hydrogen atom ([H])	4.934
C-H	[CH]=C(C)COC=C + hydrogen atom ([H])	4.871
C-H	C=[C]OCC(=C)C + hydrogen atom ([H])	4.756
C-C	C=[C]COC=C + methyl radical ([CH3])	4.389
C-O	vinyl radical ([CH]=C) + C=C(C)C[O]	4.375
C-C	[CH2]OC=C + C=[C]C	4.203
C-H	[CH2]C(=C)COC=C + hydrogen atom ([H])	3.873
C-H	C=CO[CH]C(=C)C + hydrogen atom ([H])	3.677
C-O	C=C[O] + [CH2]C(=C)C	2.266

### COC(=O)COC(=O)c1ccccc1

bond	radicals formed	bond dissociation enthalpy (eV)
C-H	COC(=O)COC(=O)c1[c]cccc1 + hydrogen atom ([H])	4.933
C-H	COC(=O)COC(=O)c1c[c]ccc1 + hydrogen atom ([H])	4.899
C-H	COC(=O)COC(=O)c1cc[c]cc1 + hydrogen atom ([H])	4.891
C-C	COC(=O)CO[C]=O + phenyl radical ([c]1ccccc1)	4.726
C-O	COC(=O)C[O] + O=[C]c1ccccc1	4.418
C-O	methoxy radical (C[O]) + O=[C]COC(=O)c1ccccc1	4.353
C-H	[CH2]OC(=O)COC(=O)c1ccccc1 + hydrogen atom ([H])	4.334
C-H	COC(=O)[CH]OC(=O)c1ccccc1 + hydrogen atom ([H])	4.012
C-C	CO[C]=O + [CH2]OC(=O)c1ccccc1	3.924
C-O	methyl radical ([CH3]) + [O]C(=O)COC(=O)c1ccccc1	3.885
C-O	[CH2]C(=O)OC + [O]C(=O)c1ccccc1	3.594